Calculated conformers (isolated molecules, atoms numbered as in the SMILES, hydrogens last, ±0.4 kJ/mol)

**C=CCCOC(=S)Cc1ccc(C(F)(F)F)cc1**

{"conformer": "1", "shape": "C1-C2-C3-C4 120°; C2-C3-C4-O5 -58°; C3-C4-O5-C6 -81°; C4-O5-C6-S7 -5°; O5-C6-C8-C9 -72°", "relative_energy_kj_per_mol": 0.0}
{"conformer": "2", "shape": "C1-C2-C3-C4 -124°; C2-C3-C4-O5 63°; C3-C4-O5-C6 -175°; C4-O5-C6-S7 -4°; O5-C6-C8-C9 -81°", "relative_energy_kj_per_mol": 2.4}
{"conformer": "3", "shape": "C1-C2-C3-C4 -120°; C2-C3-C4-O5 65°; C3-C4-O5-C6 -170°; C4-O5-C6-S7 -3°; O5-C6-C8-C9 -69°", "relative_energy_kj_per_mol": 3.0}
{"conformer": "4", "shape": "C1-C2-C3-C4 123°; C2-C3-C4-O5 64°; C3-C4-O5-C6 -175°; C4-O5-C6-S7 -3°; O5-C6-C8-C9 -71°", "relative_energy_kj_per_mol": 3.3}
{"conformer": "5", "shape": "C1-C2-C3-C4 121°; C2-C3-C4-O5 -64°; C3-C4-O5-C6 -179°; C4-O5-C6-S7 -1°; O5-C6-C8-C9 -72°", "relative_energy_kj_per_mol": 4.1}

**O=CC(=O)C(=O)c1ccc(C(F)(F)F)cc1**

{"conformer": "1", "shape": "O1-C2-C3-O4 155°; C2-C3-C5-O6 -56°; C3-C5-C7-C8 177°; C9-C10-C11-F12 37°", "relative_energy_kj_per_mol": 0.0}
{"conformer": "2", "shape": "O1-C2-C3-O4 157°; C2-C3-C5-O6 -56°; C3-C5-C7-C8 180°; C9-C10-C11-F12 -33°", "relative_energy_kj_per_mol": 0.0}
{"conformer": "3", "shape": "O1-C2-C3-O4 156°; C2-C3-C5-O6 -55°; C3-C5-C7-C8 177°; C9-C10-C11-F12 -102°", "relative_energy_kj_per_mol": 0.1}
{"conformer": "4", "shape": "O1-C2-C3-O4 9°; C2-C3-C5-O6 33°; C3-C5-C7-C8 -173°; C9-C10-C11-F12 -92°", "relative_energy_kj_per_mol": 7.8}

**Nc1[nH]ncc1/C=N/O**

{"conformer": "1", "shape": "H10-N1-C2-N3 172°; C5-C6-C7-N8 179°; C7-N8-O9-H15 179°; hydrogen bond N1-H···N8 2.22 Å", "relative_energy_kj_per_mol": 0.0}
{"conformer": "2", "shape": "H10-N1-C2-N3 64°; C5-C6-C7-N8 2°; C7-N8-O9-H15 180°", "relative_energy_kj_per_mol": 17.3}